# Conformers, calculated (isolated molecules, atoms numbered as in the SMILES, hydrogens last, ±0.004 eV)

## c1cc(/N=N/c2cncc3[nH]cnc23)c2c(n1)CCC2

conformer	shape	energy above the lowest (eV)
1	C2-C3-N4-N5 161°; N4-N5-C6-C7 9°	0.000
2	C2-C3-N4-N5 -10°; N4-N5-C6-C7 24°	0.002
3	C2-C3-N4-N5 11°; N4-N5-C6-C7 28°	0.008

## CCC/C(=N/O)C(=O)OC

conformer	shape	energy above the lowest (eV)
1	C1-C2-C3-C4 -62°; C2-C3-C4-N5 121°; C4-N5-O6-H18 -178°; C3-C4-C7-O8 -70°; C4-C7-O9-C10 180°	0.000
2	C1-C2-C3-C4 61°; C2-C3-C4-N5 -117°; C4-N5-O6-H18 -179°; C3-C4-C7-O8 -83°; C4-C7-O9-C10 179°	0.009
3	C1-C2-C3-C4 -180°; C2-C3-C4-N5 -120°; C4-N5-O6-H18 178°; C3-C4-C7-O8 68°; C4-C7-O9-C10 -180°	0.014
4	C1-C2-C3-C4 179°; C2-C3-C4-N5 110°; C4-N5-O6-H18 179°; C3-C4-C7-O8 78°; C4-C7-O9-C10 -179°	0.028

## N#CC(N)(N)C[SiH3]

conformer	shape	energy above the lowest (eV)
1	C2-C3-N4-H8 56°; C2-C3-N5-H10 -55°; C2-C3-C6-Si7 171°	0.000
2	C2-C3-N4-H8 -61°; C2-C3-N5-H10 62°; C2-C3-C6-Si7 -58°	0.032
3	C2-C3-N4-H8 55°; C2-C3-N5-H10 -174°; C2-C3-C6-Si7 58°	0.040
4	C2-C3-N4-H8 55°; C2-C3-N5-H10 55°; C2-C3-C6-Si7 -58°	0.102
5	C2-C3-N4-H8 -179°; C2-C3-N5-H10 -61°; C2-C3-C6-Si7 -180°	0.116

## COC(=O)[C@@H]1CCN(F)C1

conformer	shape	energy above the lowest (eV)
1	C1-O2-C3-O4 -1°; O2-C3-C5-C6 -100°	0.000
2	C1-O2-C3-O4 0°; O2-C3-C5-C6 -158°	0.005
3	C1-O2-C3-O4 1°; O2-C3-C5-C6 169°	0.033
4	C1-O2-C3-O4 1°; O2-C3-C5-C6 54°	0.040
5	C1-O2-C3-O4 -1°; O2-C3-C5-C6 -46°	0.057

## CC(=O)N[C@@H](CB(O)O)N=O

conformer	shape	energy above the lowest (eV)
1	C1-C2-N4-C5 169°; C2-N4-C5-C6 155°; N4-C5-C6-B7 57°; C5-C6-B7-O8 164°; C6-B7-O8-H19 -3°; hydrogen bond N4-H···O9 2.16 Å	0.000
2	C1-C2-N4-C5 168°; C2-N4-C5-C6 165°; N4-C5-C6-B7 -59°; C5-C6-B7-O8 -59°; C6-B7-O8-H19 1°	0.056
3	C1-C2-N4-C5 178°; C2-N4-C5-C6 174°; N4-C5-C6-B7 -55°; C5-C6-B7-O8 84°; C6-B7-O8-H19 -178°	0.086

## CP(C)n1nccc1Cl

conformer	shape	energy above the lowest (eV)
1	C1-P2-N4-N5 -50°	0.000
2	C1-P2-N4-N5 129°	0.138